Conformers (calculated, gas phase, atoms numbered as in the SMILES, hydrogens last, ±0.4 kJ/mol):

**CN(C)/C=C/C[N+](=O)[O-]**

{"conformer": "1", "shape": "C1-N2-C4-C5 -9°; C4-C5-C6-N7 -108°; C5-C6-N7-O8 101°", "delta_e_kj_per_mol": 0.00}
{"conformer": "2", "shape": "C1-N2-C4-C5 -10°; C4-C5-C6-N7 -106°; C5-C6-N7-O8 95°", "delta_e_kj_per_mol": 0.03}

**CN(C)/C=C\C[N+](=O)[O-]**

{"conformer": "1", "shape": "C1-N2-C4-C5 157°; C4-C5-C6-N7 97°; C5-C6-N7-O8 -94°", "delta_e_kj_per_mol": 0.00}
{"conformer": "2", "shape": "C1-N2-C4-C5 -67°; C4-C5-C6-N7 -137°; C5-C6-N7-O8 -56°", "delta_e_kj_per_mol": 9.84}

**CSCC(C)(C)CN**

{"conformer": "1", "shape": "C1-S2-C3-C4 180°; S2-C3-C4-C5 -67°; C3-C4-C7-N8 50°; C4-C7-N8-H22 -83°", "delta_e_kj_per_mol": 0.00}
{"conformer": "2", "shape": "C1-S2-C3-C4 -98°; S2-C3-C4-C5 -59°; C3-C4-C7-N8 60°; C4-C7-N8-H22 -170°", "delta_e_kj_per_mol": 2.17}
{"conformer": "3", "shape": "C1-S2-C3-C4 -95°; S2-C3-C4-C5 58°; C3-C4-C7-N8 -60°; C4-C7-N8-H22 -81°", "delta_e_kj_per_mol": 3.30}
{"conformer": "4", "shape": "C1-S2-C3-C4 173°; S2-C3-C4-C5 176°; C3-C4-C7-N8 -60°; C4-C7-N8-H22 -83°", "delta_e_kj_per_mol": 3.70}
{"conformer": "5", "shape": "C1-S2-C3-C4 -96°; S2-C3-C4-C5 -177°; C3-C4-C7-N8 -53°; C4-C7-N8-H22 -159°", "delta_e_kj_per_mol": 4.16}